## Conformers (computed, gas phase, atoms numbered as in the SMILES, hydrogens last, ±0.1 kcal/mol)

### C[C@@H]1CNC[C@@]2(F)C[C@H](N)N[C@H](C)[C@@H]12

conformer: shape | relative energy (kcal/mol)
1: C8-C9-N10-H27 176°; C1 on C2 axial; F7 on C6 axial; C8 on C6 equatorial; C12 on C14 axial; C5 on C6 axial; F7 on C6 equatorial; N10 on C9 equatorial; C13 on C12 equatorial; C2 on C14 equatorial | 0.00
2: C8-C9-N10-H27 -55°; C1 on C2 axial; F7 on C6 axial; C8 on C6 equatorial; C12 on C14 axial; C5 on C6 axial; F7 on C6 equatorial; N10 on C9 equatorial; C13 on C12 equatorial; C2 on C14 equatorial | 0.09
3: C8-C9-N10-H27 174° | 2.63
4: C8-C9-N10-H27 73°; C1 on C2 axial; F7 on C6 axial; C8 on C6 equatorial; C12 on C14 axial; C5 on C6 axial; F7 on C6 equatorial; N10 on C9 equatorial; C13 on C12 equatorial; C2 on C14 equatorial | 3.82
5: C8-C9-N10-H27 -53° | 5.09

### C[C@@H]1CNC[C@@H]2[C@@H]1CCN2C(=O)O

1: C9-N10-C11-O12 167°; N10-C11-O13-H29 -179°; C1 on C2 axial; N10 on C6 equatorial; C8 on C7 equatorial | 0.00
2: C9-N10-C11-O12 -14°; N10-C11-O13-H29 179°; C1 on C2 axial; N10 on C6 equatorial; C8 on C7 equatorial | 0.30
3: C9-N10-C11-O12 169°; N10-C11-O13-H29 -179° | 4.26
4: C9-N10-C11-O12 -11°; N10-C11-O13-H29 179° | 4.57
5: C9-N10-C11-O12 156°; N10-C11-O13-H29 -7°; C1 on C2 axial; N10 on C6 equatorial; C8 on C7 equatorial | 6.33

### C[C@@H]1CNC[C@H]2[C@@H]1CCN2C(=O)O

1: C9-N10-C11-O12 -179°; N10-C11-O13-H29 179°; C1 on C2 equatorial; N10 on C6 equatorial; C8 on C7 axial | 0.00
2: C9-N10-C11-O12 1°; N10-C11-O13-H29 180°; C1 on C2 equatorial; N10 on C6 equatorial; C8 on C7 axial | 0.14
3: C9-N10-C11-O12 -172°; N10-C11-O13-H29 179° | 2.44
4: C9-N10-C11-O12 7°; N10-C11-O13-H29 -180° | 3.05
5: C9-N10-C11-O12 -161°; N10-C11-O13-H29 179°; C1 on C2 axial; N10 on C6 axial; C8 on C7 equatorial | 3.61

### C[C@@H]1CNC[C@H]2C[C@@H]2[C@@H](S(=O)(=O)c2onnc2O)[C@H]1C#N

1: C8-C9-S10-O11 157°; C9-S10-C13-O14 81°; N16-C17-O18-H36 173°; hydrogen bond O18-H···O12 1.96 Å | 0.00
2: C8-C9-S10-O11 -75°; C9-S10-C13-O14 -73°; N16-C17-O18-H36 -176°; hydrogen bond O18-H···O11 1.97 Å | 1.26